**Geometry, calculated (isolated molecules, Å, at the energy minimum)**

45
C15H24N4O2
N -5.273 -1.328 4.753
H -4.645 -0.734 5.285
H 1.656 2.177 -3.901
H 3.940 -3.337 -1.348
C 2.185 -1.374 -0.912
C -2.171 -0.454 1.157
H -2.009 -0.061 0.164
C -2.584 -1.471 3.715
H -2.734 -1.877 4.704
C -3.455 -0.575 1.650
O 1.291 -1.027 2.112
H -0.797 3.120 -2.352
H 2.645 1.252 -1.704
N 1.229 2.296 -0.618
H 2.155 3.685 -1.842
N 3.520 -1.239 -1.470
H -0.444 -1.639 3.807
C 0.322 -0.721 1.460
C 1.715 -0.049 -0.338
H 2.370 0.258 0.478
C 1.142 3.459 -1.495
H 0.322 2.130 -0.195
N -4.986 -1.238 3.379
C -1.297 -1.343 3.212
O 0.390 -0.232 0.207
C 3.991 -2.491 -2.044
H 4.153 -0.958 -0.731
C 0.737 0.788 -2.547
C 0.666 2.003 -3.469
H 1.508 -1.685 -1.709
H -0.012 1.807 -4.301
C -3.679 -1.086 2.937
H 0.810 4.311 -0.902
H 2.128 -2.132 -0.120
H 5.021 -2.376 -2.376
H -0.267 0.528 -2.195
H 1.127 -0.070 -3.096
H -5.652 -0.646 2.914
C 1.626 1.088 -1.340
H -4.301 -0.280 1.042
H 0.250 4.125 -3.347
H -5.130 -2.282 5.052
H 3.383 -2.735 -2.914
C -1.075 -0.835 1.936
C 0.233 3.245 -2.700
SMILES: CNC[C@H](OC(=O)c1ccc(NN)cc1)[C@H]1CCCCN1

40
C11H17N5O7
O -0.564 -2.367 0.928
H 0.764 2.911 3.147
C 0.879 -0.096 -1.287
H -1.237 -1.739 -2.607
H -1.712 1.510 0.359
H -2.592 -1.759 2.011
N 4.320 -0.496 -2.159
N 4.431 0.515 -1.440
C 0.567 2.149 2.403
H -1.875 0.252 3.128
H -3.259 -0.854 0.659
H 0.317 -1.044 2.710
C -1.265 1.180 1.299
H 0.421 1.627 -2.439
O -0.742 2.325 1.953
C -0.226 0.110 0.923
O 0.703 0.896 3.057
C -1.112 -1.112 0.580
C 2.362 -0.104 -1.497
N -1.232 0.352 -2.459
C -2.427 -0.904 1.359
H -1.699 1.142 -2.880
H -3.213 0.962 2.235
O 2.143 -1.514 0.989
H 0.663 0.162 -3.408
N 3.017 -0.941 -2.238
C -1.641 -0.874 -3.133
C 0.648 -0.154 2.179
H -1.320 -1.060 -0.487
H -2.726 -0.955 -3.113
O 2.990 0.175 2.046
C 0.203 0.560 -2.494
H 1.279 2.204 1.578
H -1.300 -0.928 -4.172
N 2.063 -0.516 1.706
H 0.380 -2.370 0.728
O 3.119 0.836 -0.965
O 0.584 0.644 -0.120
C -2.281 0.413 2.130
H 0.572 -1.138 -1.209
SMILES: CNC[C@H](O[C@]12[C@@H](O)CC[C@H]1OCO[C@@H]2[N+](=O)[O-])c1nnno1